**Enthalpies of isomers, calculated (gas phase, 298.15 K)**

**C14H20N4O (±0.3 kcal/mol)**

isomer,enthalpy above the lowest of these (kcal/mol)
O=C(Nc1ccncn1)[C@@]12CCCCC[C@H]1CNC2,1.8
O=C(Nc1ccncn1)[C@@]12CCCCC[C@@H]1CNC2,0.0

**C11H19NO4S (±0.3 kcal/mol)**

isomer,enthalpy above the lowest of these (kcal/mol)
C[C@@]12CC[C@@H](C(=O)O)[C@@H](S)C[C@@]1(NO)CCO2,3.8
C[C@@]12CC[C@@H](C(=O)O)[C@H](S)C[C@@]1(NO)CCO2,1.9
C[C@@]12CC[C@@H](C(=O)O)[C@H](S)C[C@]1(NO)CCO2,0.9
C[C@@]12CC[C@H](C(=O)O)[C@@H](S)C[C@@]1(NO)CCO2,0.0

**C10H12N2O3 (±0.2 kcal/mol)**

isomer,enthalpy above the lowest of these (kcal/mol)
CO/C(Cc1ccccc1)=N\C[N+](=O)[O-],3.1
CO/C(Cc1ccccc1)=N/C[N+](=O)[O-],0.0

**C11H18N4O (±0.3 kcal/mol)**

isomer,enthalpy above the lowest of these (kcal/mol)
CN(C)[C@@H]1OCNC[C@@H]1Cc1cncnc1,5.4
CN(C)[C@@H]1OCNC[C@H]1Cc1cncnc1,0.0

**C10H18O3Si (±0.6 kcal/mol)**

isomer,enthalpy above the lowest of these (kcal/mol)
C=C(CO/C=C\OC(C)=O)[Si](C)(C)C,11.9
C=C(CO/C=C/[Si](C)(C)C)OC(C)=O,7.4
CO[C@@](O)(C[Si](C)(C)C)c1ccco1,0.0

**C6H12BrNO2S (±0.2 kcal/mol)**

isomer,enthalpy above the lowest of these (kcal/mol)
CS(=O)(=O)[C@@H]1CCC[C@H](Br)N1,4.7
CS(=O)(=O)[C@@H]1CCC[C@@H](Br)N1,0.0

**C5H12ClN (±0.3 kcal/mol)**

isomer,enthalpy above the lowest of these (kcal/mol)
C[C@@H](CCl)N(C)C,14.3
C[C@@H](Cl)CN(C)C,11.8
C[C@@H](CCl)CCN,2.0
CCC[C@@H](N)CCl,0.5
CC(C)[C@@H](N)CCl,0.0

**C8H7N3O2 (±0.2 kcal/mol)**

isomer,enthalpy above the lowest of these (kcal/mol)
Cc1cnc2onc(/C=N\O)c2c1,2.8
Cc1cnc2onc(/C=N/O)c2c1,0.0